Reaction energies, calculated (gas phase, 298.15 K, machine-learned potential, ±0.03 eV):

reaction	type	ΔH (eV)	ΔG (eV)	log10 K
CCC(=O)NCC(C)=O + CN ⇌ CCC(=O)NCC(C)=NC + O	imine formation with methylamine	-0.062	-0.001	0.0
CCC(=O)NCC(C)=O + C#N ⇌ CCC(=O)NCC(C)(O)C#N	addition of hydrogen cyanide to the carbonyl group	-0.563	-0.009	0.1
CCC(=O)NCC(N)=O + O ⇌ CCC(=O)O + NCC(N)=O	hydrolysis of the C(=O)-N bond	0.235	0.148	-2.5
CCC(=O)NCC(N)=O + O ⇌ CCC(=O)NCC(=O)O + N	hydrolysis of the C(=O)-N bond	0.108	0.080	-1.3